Proton affinities of O=C(Nc1ccsc1)NC1CCOCC2SCCC12, calculated (isolated molecules, 298.15 K, machine-learned potential, ±3 kJ/mol)

| ion formed | atom | proton affinity (kJ/mol) |
| --- | --- | --- |
| [OH+]=C(Nc1ccsc1)NC1CCOCC2SCCC12 | O | 942 |
| O=C(Nc1ccsc1)NC1CCOCC2[SH+]CCC12 | S | 868 |
| O=C(Nc1ccsc1)NC1CC[OH+]CC2SCCC12 | O | 849 |